Computed effects of one substituent (gas phase, 298.15 K, machine-learned potential, ±0.019 eV)

Bond dissociation enthalpy:

{"substituent": "methyl", "molecule": "CCC(=O)C(O)S", "product": "CC[C]=O + O[CH]S", "bond_dissociation_enthalpy_ev": 3.399}
{"substituent": "silyl", "molecule": "O=C(C[SiH3])C(O)S", "product": "O=[C]C[SiH3] + O[CH]S", "bond_dissociation_enthalpy_ev": 3.402}
{"substituent": "phenyl", "molecule": "O=C(Cc1ccccc1)C(O)S", "product": "O=[C]Cc1ccccc1 + O[CH]S", "bond_dissociation_enthalpy_ev": 3.433}
{"substituent": "chloromethyl", "molecule": "O=C(CCCl)C(O)S", "product": "O=[C]CCCl + O[CH]S", "bond_dissociation_enthalpy_ev": 3.399}
{"substituent": "carbamoyl", "molecule": "NC(=O)CC(=O)C(O)S", "product": "NC(=O)C[C]=O + O[CH]S", "bond_dissociation_enthalpy_ev": 3.387}
{"substituent": "H", "molecule": "CC(=O)C(O)S", "product": "C[C]=O + O[CH]S", "bond_dissociation_enthalpy_ev": 3.390}
{"substituent": "trifluoromethoxy", "molecule": "O=C(COC(F)(F)F)C(O)S", "product": "O=[C]COC(F)(F)F + O[CH]S", "bond_dissociation_enthalpy_ev": 3.419}

{"substituent": "methoxy", "molecule": "COCC(O)CO", "product": "COC[C](O)CO + [H]", "bond_dissociation_enthalpy_ev": 4.132}
{"substituent": "ethynyl", "molecule": "C#CCC(O)CO", "product": "C#CC[C](O)CO + [H]", "bond_dissociation_enthalpy_ev": 4.135}
{"substituent": "tert-butyl", "molecule": "CC(C)(C)CC(O)CO", "product": "CC(C)(C)C[C](O)CO + [H]", "bond_dissociation_enthalpy_ev": 3.999}
{"substituent": "carboxy", "molecule": "O=C(O)CC(O)CO", "product": "O=C(O)C[C](O)CO + [H]", "bond_dissociation_enthalpy_ev": 4.102}
{"substituent": "cyclopropyl", "molecule": "OCC(O)CC1CC1", "product": "OC[C](O)CC1CC1 + [H]", "bond_dissociation_enthalpy_ev": 4.089}
{"substituent": "acetamido", "molecule": "CC(=O)NCC(O)CO", "product": "CC(=O)NC[C](O)CO + [H]", "bond_dissociation_enthalpy_ev": 4.113}
{"substituent": "diazomethyl", "molecule": "[N-]=[N+]=CCC(O)CO", "product": "[N-]=[N+]=CC[C](O)CO + [H]", "bond_dissociation_enthalpy_ev": 4.120}
{"substituent": "mercapto", "molecule": "OCC(O)CS", "product": "OC[C](O)CS + [H]", "bond_dissociation_enthalpy_ev": 4.076}
{"substituent": "chloro", "molecule": "OCC(O)CCl", "product": "OC[C](O)CCl + [H]", "bond_dissociation_enthalpy_ev": 4.035}
{"substituent": "acetyl", "molecule": "CC(=O)CC(O)CO", "product": "CC(=O)C[C](O)CO + [H]", "bond_dissociation_enthalpy_ev": 4.100}
{"substituent": "vinyl", "molecule": "C=CCC(O)CO", "product": "C=CC[C](O)CO + [H]", "bond_dissociation_enthalpy_ev": 4.115}
{"substituent": "benzyl", "molecule": "OCC(O)CCc1ccccc1", "product": "OC[C](O)CCc1ccccc1 + [H]", "bond_dissociation_enthalpy_ev": 4.057}
{"substituent": "aminomethyl", "molecule": "NCCC(O)CO", "product": "NCC[C](O)CO + [H]", "bond_dissociation_enthalpy_ev": 4.046}
{"substituent": "ethyl", "molecule": "CCCC(O)CO", "product": "CCC[C](O)CO + [H]", "bond_dissociation_enthalpy_ev": 4.049}
{"substituent": "methyl", "molecule": "CCC(O)CO", "product": "CC[C](O)CO + [H]", "bond_dissociation_enthalpy_ev": 4.059}
{"substituent": "carbamoyl", "molecule": "NC(=O)CC(O)CO", "product": "NC(=O)C[C](O)CO + [H]", "bond_dissociation_enthalpy_ev": 4.086}
{"substituent": "formyl", "molecule": "O=CCC(O)CO", "product": "O=CC[C](O)CO + [H]", "bond_dissociation_enthalpy_ev": 4.099}
{"substituent": "acetoxy", "molecule": "CC(=O)OCC(O)CO", "product": "CC(=O)OC[C](O)CO + [H]", "bond_dissociation_enthalpy_ev": 4.085}
{"substituent": "hydroxy", "molecule": "OCC(O)CO (glycerol)", "product": "OC[C](O)CO + [H]", "bond_dissociation_enthalpy_ev": 4.146}
{"substituent": "trifluoromethyl", "molecule": "OCC(O)CC(F)(F)F", "product": "OC[C](O)CC(F)(F)F + [H]", "bond_dissociation_enthalpy_ev": 4.097}
{"substituent": "dimethylamino", "molecule": "CN(C)CC(O)CO", "product": "CN(C)C[C](O)CO + [H]", "bond_dissociation_enthalpy_ev": 4.065}
{"substituent": "cyano", "molecule": "N#CCC(O)CO", "product": "N#CC[C](O)CO + [H]", "bond_dissociation_enthalpy_ev": 4.152}
{"substituent": "nitro", "molecule": "O=[N+]([O-])CC(O)CO", "product": "O=[N+]([O-])C[C](O)CO + [H]", "bond_dissociation_enthalpy_ev": 4.066}
{"substituent": "phenyl", "molecule": "OCC(O)Cc1ccccc1", "product": "OC[C](O)Cc1ccccc1 + [H]", "bond_dissociation_enthalpy_ev": 4.108}
{"substituent": "H", "molecule": "CC(O)CO", "product": "C[C](O)CO + [H]", "bond_dissociation_enthalpy_ev": 4.049}
{"substituent": "isopropyl", "molecule": "CC(C)CC(O)CO", "product": "CC(C)C[C](O)CO + [H]", "bond_dissociation_enthalpy_ev": 4.036}
{"substituent": "methylthio", "molecule": "CSCC(O)CO", "product": "CSC[C](O)CO + [H]", "bond_dissociation_enthalpy_ev": 4.067}
{"substituent": "methylsulfonyl", "molecule": "CS(=O)(=O)CC(O)CO", "product": "CS(=O)(=O)C[C](O)CO + [H]", "bond_dissociation_enthalpy_ev": 3.948}
{"substituent": "fluoro", "molecule": "OCC(O)CF", "product": "OC[C](O)CF + [H]", "bond_dissociation_enthalpy_ev": 4.142}
{"substituent": "methylperoxy", "molecule": "COOCC(O)CO", "product": "COOC[C](O)CO + [H]", "bond_dissociation_enthalpy_ev": 4.143}
{"substituent": "amino", "molecule": "NCC(O)CO", "product": "NC[C](O)CO + [H]", "bond_dissociation_enthalpy_ev": 4.081}
{"substituent": "methoxycarbonyl", "molecule": "COC(=O)CC(O)CO", "product": "COC(=O)C[C](O)CO + [H]", "bond_dissociation_enthalpy_ev": 4.108}
{"substituent": "hydroxymethyl", "molecule": "OCCC(O)CO", "product": "OCC[C](O)CO + [H]", "bond_dissociation_enthalpy_ev": 4.050}

Oxidation of the C(=O)-H group with hydrogen peroxide with OO:

{"substituent": "4-methylphenyl", "molecule": "Cc1ccc(CN(C)C=O)cc1", "product": "Cc1ccc(CN(C)C(=O)O)cc1 + O", "reaction_enthalpy_ev": -3.547}
{"substituent": "chloromethyl", "molecule": "CN(C=O)CCCl", "product": "CN(CCCl)C(=O)O + O", "reaction_enthalpy_ev": -3.554}
{"substituent": "hydroxymethyl", "molecule": "CN(C=O)CCO", "product": "CN(CCO)C(=O)O + O", "reaction_enthalpy_ev": -3.554}
{"substituent": "carboxymethyl", "molecule": "CN(C=O)CCC(=O)O", "product": "CN(CCC(=O)O)C(=O)O + O", "reaction_enthalpy_ev": -3.538}
{"substituent": "methoxy", "molecule": "COCN(C)C=O", "product": "COCN(C)C(=O)O + O", "reaction_enthalpy_ev": -3.552}
{"substituent": "2-furyl", "molecule": "CN(C=O)Cc1ccco1", "product": "CN(Cc1ccco1)C(=O)O + O", "reaction_enthalpy_ev": -3.560}
{"substituent": "methyl", "molecule": "CCN(C)C=O", "product": "CCN(C)C(=O)O + O", "reaction_enthalpy_ev": -3.561}
{"substituent": "fluoro", "molecule": "CN(C=O)CF", "product": "CN(CF)C(=O)O + O", "reaction_enthalpy_ev": -3.554}
{"substituent": "benzyl", "molecule": "CN(C=O)CCc1ccccc1", "product": "CN(CCc1ccccc1)C(=O)O + O", "reaction_enthalpy_ev": -3.555}
{"substituent": "trifluoromethoxy", "molecule": "CN(C=O)COC(F)(F)F", "product": "CN(COC(F)(F)F)C(=O)O + O", "reaction_enthalpy_ev": -3.558}
{"substituent": "ethyl", "molecule": "CCCN(C)C=O", "product": "CCCN(C)C(=O)O + O", "reaction_enthalpy_ev": -3.560}
{"substituent": "acetoxy", "molecule": "CC(=O)OCN(C)C=O", "product": "CC(=O)OCN(C)C(=O)O + O", "reaction_enthalpy_ev": -3.514}
{"substituent": "oxiranyl", "molecule": "CN(C=O)CC1CO1", "product": "CN(CC1CO1)C(=O)O + O", "reaction_enthalpy_ev": -3.543}
{"substituent": "methoxymethyl", "molecule": "COCCN(C)C=O", "product": "COCCN(C)C(=O)O + O", "reaction_enthalpy_ev": -3.547}
{"substituent": "2-thienyl", "molecule": "CN(C=O)Cc1cccs1", "product": "CN(Cc1cccs1)C(=O)O + O", "reaction_enthalpy_ev": -3.560}
{"substituent": "4-chlorophenyl", "molecule": "CN(C=O)Cc1ccc(Cl)cc1", "product": "CN(Cc1ccc(Cl)cc1)C(=O)O + O", "reaction_enthalpy_ev": -3.551}
{"substituent": "4-fluorophenyl", "molecule": "CN(C=O)Cc1ccc(F)cc1", "product": "CN(Cc1ccc(F)cc1)C(=O)O + O", "reaction_enthalpy_ev": -3.549}
{"substituent": "2-oxopropyl", "molecule": "CC(=O)CCN(C)C=O", "product": "CC(=O)CCN(C)C(=O)O + O", "reaction_enthalpy_ev": -3.533}
{"substituent": "nitro", "molecule": "CN(C=O)C[N+](=O)[O-]", "product": "CN(C[N+](=O)[O-])C(=O)O + O", "reaction_enthalpy_ev": -3.596}
{"substituent": "ethynyl", "molecule": "C#CCN(C)C=O", "product": "C#CCN(C)C(=O)O + O", "reaction_enthalpy_ev": -3.567}
{"substituent": "methylsulfonyl", "molecule": "CN(C=O)CS(C)(=O)=O", "product": "CN(CS(C)(=O)=O)C(=O)O + O", "reaction_enthalpy_ev": -3.539}
{"substituent": "phenyl", "molecule": "CN(C=O)Cc1ccccc1", "product": "CN(Cc1ccccc1)C(=O)O + O", "reaction_enthalpy_ev": -3.548}
{"substituent": "isopropenyl", "molecule": "C=C(C)CN(C)C=O", "product": "C=C(C)CN(C)C(=O)O + O", "reaction_enthalpy_ev": -3.552}
{"substituent": "cyanomethyl", "molecule": "CN(C=O)CCC#N", "product": "CN(CCC#N)C(=O)O + O", "reaction_enthalpy_ev": -3.552}
{"substituent": "4-nitrophenyl", "molecule": "CN(C=O)Cc1ccc([N+](=O)[O-])cc1", "product": "CN(Cc1ccc([N+](=O)[O-])cc1)C(=O)O + O", "reaction_enthalpy_ev": -3.551}
{"substituent": "difluoromethyl", "molecule": "CN(C=O)CC(F)F", "product": "CN(CC(F)F)C(=O)O + O", "reaction_enthalpy_ev": -3.554}
{"substituent": "acetamido", "molecule": "CC(=O)NCN(C)C=O", "product": "CC(=O)NCN(C)C(=O)O + O", "reaction_enthalpy_ev": -3.561}
{"substituent": "4-aminophenyl", "molecule": "CN(C=O)Cc1ccc(N)cc1", "product": "CN(Cc1ccc(N)cc1)C(=O)O + O", "reaction_enthalpy_ev": -3.550}
{"substituent": "methoxycarbonyl", "molecule": "COC(=O)CN(C)C=O", "product": "COC(=O)CN(C)C(=O)O + O", "reaction_enthalpy_ev": -3.563}
{"substituent": "4-cyanophenyl", "molecule": "CN(C=O)Cc1ccc(C#N)cc1", "product": "CN(Cc1ccc(C#N)cc1)C(=O)O + O", "reaction_enthalpy_ev": -3.551}
{"substituent": "mercapto", "molecule": "CN(C=O)CS", "product": "CN(CS)C(=O)O + O", "reaction_enthalpy_ev": -3.569}
{"substituent": "chloro", "molecule": "CN(C=O)CCl", "product": "CN(CCl)C(=O)O + O", "reaction_enthalpy_ev": -3.570}
{"substituent": "propargyl", "molecule": "C#CCCN(C)C=O", "product": "C#CCCN(C)C(=O)O + O", "reaction_enthalpy_ev": -3.536}
{"substituent": "carboxy", "molecule": "CN(C=O)CC(=O)O", "product": "CN(CC(=O)O)C(=O)O + O", "reaction_enthalpy_ev": -3.564}
{"substituent": "dimethylamino", "molecule": "CN(C)CN(C)C=O", "product": "CN(C)CN(C)C(=O)O + O", "reaction_enthalpy_ev": -3.543}
{"substituent": "4-(trifluoromethyl)phenyl", "molecule": "CN(C=O)Cc1ccc(C(F)(F)F)cc1", "product": "CN(Cc1ccc(C(F)(F)F)cc1)C(=O)O + O", "reaction_enthalpy_ev": -3.551}
{"substituent": "H", "molecule": "CN(C)C=O (N,N-dimethylformamide)", "product": "CN(C)C(=O)O + O", "reaction_enthalpy_ev": -3.546}
{"substituent": "4-methoxyphenyl", "molecule": "COc1ccc(CN(C)C=O)cc1", "product": "COc1ccc(CN(C)C(=O)O)cc1 + O", "reaction_enthalpy_ev": -3.548}
{"substituent": "carbamoyl", "molecule": "CN(C=O)CC(N)=O", "product": "CN(CC(N)=O)C(=O)O + O", "reaction_enthalpy_ev": -3.539}
{"substituent": "allyl", "molecule": "C=CCCN(C)C=O", "product": "C=CCCN(C)C(=O)O + O", "reaction_enthalpy_ev": -3.564}